Bond dissociation enthalpies, calculated (gas phase, 298.15 K, ±2 kJ/mol)

CCNC(=O)OCC#N

bond  radicals formed                            bond dissociation enthalpy (kJ/mol)
C-O   CCNC([O])=O + [CH2]C#N                     322
C-C   [CH3] (methyl radical) + [CH2]NC(=O)OCC#N  355
C-H   CCNC(=O)O[CH]C#N + [H] (hydrogen atom)     375
C-H   C[CH]NC(=O)OCC#N + [H] (hydrogen atom)     394
C-N   [CH2]C (ethyl radical) + N#CCOC([NH])=O    410
C-O   CCN[C]=O + N#CC[O]                         420
C-H   [CH2]CNC(=O)OCC#N + [H] (hydrogen atom)    429
C-N   CC[NH] + N#CCO[C]=O                        438
N-H   CC[N]C(=O)OCC#N + [H] (hydrogen atom)      458
C-C   [CH2]OC(=O)NCC + [C]#N                     480

CCNC(=O)OCCl

bond  radicals formed                           bond dissociation enthalpy (kJ/mol)
C-Cl  [CH2]OC(=O)NCC + [Cl] (chlorine atom)     339
C-C   [CH3] (methyl radical) + [CH2]NC(=O)OCCl  352
C-O   CCNC([O])=O + [CH2]Cl                     356
C-H   C[CH]NC(=O)OCCl + [H] (hydrogen atom)     390
C-O   CCN[C]=O + [O]CCl                         396
C-N   [CH2]C (ethyl radical) + [NH]C(=O)OCCl    400
C-H   CCNC(=O)O[CH]Cl + [H] (hydrogen atom)     404
C-H   [CH2]CNC(=O)OCCl + [H] (hydrogen atom)    420
C-N   CC[NH] + O=[C]OCCl                        425
N-H   CC[N]C(=O)OCCl + [H] (hydrogen atom)      454